Calculated conformers of NS(=O)(=O)/C(=N\O)c1cc2scnc2c(C=O)c1F (gas phase, atoms numbered as in the SMILES, hydrogens last, from a machine-learned potential, ±0.1 kcal/mol)

conformer	shape	relative energy (kcal/mol)
1	H20-N1-S2-O3 52°; N1-S2-C5-N6 58°; C5-N6-O7-H22 179°; S2-C5-C8-C9 -108°; C14-C15-C16-O17 -176°	0.00
2	H20-N1-S2-O3 155°; N1-S2-C5-N6 -87°; C5-N6-O7-H22 -12°; S2-C5-C8-C9 129°; C14-C15-C16-O17 179°; hydrogen bond O7-H···O3 1.76 Å	1.44
3	H20-N1-S2-O3 -128°; N1-S2-C5-N6 60°; C5-N6-O7-H22 -179°; S2-C5-C8-C9 -110°; C14-C15-C16-O17 -178°	1.69
4	H20-N1-S2-O3 -54°; N1-S2-C5-N6 -52°; C5-N6-O7-H22 -175°; S2-C5-C8-C9 -124°; C14-C15-C16-O17 -178°; hydrogen bond N1-H···O7 2.22 Å	1.86
5	H20-N1-S2-O3 116°; N1-S2-C5-N6 -56°; C5-N6-O7-H22 -179°; S2-C5-C8-C9 52°; C14-C15-C16-O17 -180°	2.28